Isomers, computed (isolated molecules, 298.15 K, ±1 kJ/mol):

C9H13N3

isomer	ΔH relative to the lowest isomer listed (kJ/mol)
CN(C)C/N=C\c1ccncc1	23.1
CN(C)C/N=C/c1ccncc1	0.0

C14H19N

isomer	ΔH relative to the lowest isomer listed (kJ/mol)
C=C[C@@H](Cc1ccccc1)N/C=C/CC	2.4
C=C[C@@H](Cc1ccccc1)N/C=C\CC	0.0

C7H11NOS

isomer	ΔH relative to the lowest isomer listed (kJ/mol)
C#C[C@@H]1CNCO[C@@H]1SC	0.1
C#C[C@@H]1CNCO[C@H]1SC	0.0

C7H7F3O4

isomer	ΔH relative to the lowest isomer listed (kJ/mol)
O=C(O)C/C=C/C(=O)OCC(F)(F)F	0.3
O=C(O)C/C=C\C(=O)OCC(F)(F)F	0.0